Geometry, calculated (isolated molecules, Å, at the energy minimum):

**C/C=C\C(=O)CC(C)(C)C, C9H16O**

26
C/C=C\C(=O)CC(C)(C)C C9H16O
C 0.6311 -0.2866 -2.2146
C 0.1778 -0.8673 0.1867
H -0.5954 1.8804 -4.3210
O 0.1085 1.4017 -0.6169
C -0.2607 -1.7613 2.4398
H -2.3474 -0.5019 1.1917
H 1.8048 0.0148 2.2177
H -0.5299 -1.6073 -0.2048
H -0.1047 2.3089 -2.6650
C 0.2052 1.8245 -3.5821
C 0.8120 0.4693 2.2250
H -0.9919 -2.4655 2.0392
C -1.6047 0.1672 1.6315
H 1.0535 2.3692 -4.0002
H -1.9064 0.3692 2.6602
C -0.2192 -0.4768 1.6116
H 0.7140 -2.2523 2.4509
H 0.9144 -1.3316 -2.2552
C 0.2865 0.2235 -0.8615
H -1.6112 1.1038 1.0796
H 1.1459 -1.3820 0.2019
H -0.5369 -1.5376 3.4709
C 0.5887 0.3989 -3.3665
H 0.5512 0.6813 3.2629
H 0.8568 1.4091 1.6806
H 0.8578 -0.1518 -4.2624

Rotational constants (GHz): 2.967, 0.637, 0.598

**C/C=C/C(=O)CC(C)=O, C7H10O2**

19
C/C=C/C(=O)CC(C)=O C7H10O2
H 2.4807 0.5461 0.2812
H -3.0526 -1.8085 0.2369
C 1.5203 0.0673 0.1006
H -3.0672 -1.0119 1.8182
H -1.4249 0.7777 1.9139
H 2.5665 1.5489 -2.1662
O 0.7197 1.9808 1.2641
H 1.0051 1.5244 -3.0156
C 1.1649 0.1664 -1.3762
H -2.3390 -2.6138 1.6186
C 1.4848 1.4741 -2.0437
C 0.4955 0.8321 0.9304
C -2.4816 -1.6394 1.1503
C -1.1655 -1.0169 0.8298
H -0.5117 -1.5753 0.1698
C -0.7779 0.1828 1.2805
H 1.5594 -0.9821 0.3781
H 1.1772 2.3067 -1.4116
O 0.6463 -0.7594 -1.9590

Rotational constants (GHz): 2.213, 1.134, 0.832

**C/C=C\C(=O)CC(C)=O, C7H10O2**

19
C/C=C\C(=O)CC(C)=O C7H10O2
C 0.5126 -0.1435 0.0699
H -0.9589 3.5444 -0.8649
H 1.8810 1.1313 -0.9389
C -0.1746 -2.4612 2.0273
H 0.0846 2.7501 0.3556
O 0.9397 0.1616 1.1671
H 0.0148 -3.5254 2.1620
O -1.0335 1.4176 -2.2542
C 0.9385 0.6392 -1.1666
H -1.4964 -2.9357 0.3415
H 0.7348 -1.8950 2.1918
C -0.7576 -2.2156 0.6762
C -0.4686 -1.2201 -0.1753
C -0.0620 2.9550 -0.7053
H 0.8115 3.5123 -1.0461
C -0.1465 1.6636 -1.4689
H -0.9590 -1.1922 -1.1402
H -0.8927 -2.1651 2.7947
H 1.0325 -0.0209 -2.0258

Rotational constants (GHz): 3.357, 0.890, 0.784

**C/C=C/C(=O)CC1CC1, C8H12O**

21
C/C=C/C(=O)CC1CC1 C8H12O
C 1.0407 0.3537 0.2831
C -0.3060 -1.7702 -2.6723
H 1.3543 1.7086 1.9413
C -0.9899 1.5778 3.3658
H -0.2013 2.2306 3.7329
H -1.3058 0.2132 1.6672
H -1.3624 -1.7361 -2.4480
H -1.8880 2.1740 3.2020
H 0.0118 -2.6435 -3.2203
C 0.6395 -1.1831 -1.6650
C -0.5792 0.8857 2.1094
C 0.6101 1.0436 1.5186
H -0.2014 0.4371 -2.9167
H 1.1786 -0.4587 -3.6927
C 0.0858 -0.6134 -0.3928
H -0.8563 -0.0952 -0.5924
O 2.1542 0.5579 -0.1617
H 1.6036 -1.6599 -1.5674
H -0.1507 -1.4072 0.3222
H -1.2291 0.8505 4.1425
C 0.3912 -0.4655 -2.9559

Rotational constants (GHz): 3.644, 0.740, 0.651